Geometry (computed, gas phase, Å, at the energy minimum):

**CC(=O)n1cccc1, C6H7NO**

15
C6H7NO
O -1.70 -1.72 -0.41
C -1.11 -0.69 -0.65
H 2.36 1.65 1.22
C 1.41 -0.29 1.85
H 1.95 -0.58 2.73
C 0.38 -0.98 1.28
H -0.59 0.31 -2.47
H 0.55 1.57 -0.76
H -2.28 -0.23 -2.34
H -0.11 -1.90 1.55
C 0.72 0.87 0.04
C -1.44 0.21 -1.81
C 1.62 0.89 1.06
H -1.72 1.20 -1.45
N -0.05 -0.28 0.17

Rotational constants (GHz): 4.846, 1.697, 1.267

**O=C(CBr)C(=O)Cc1ccc(Cl)cc1, C10H8BrClO2**

22
C10H8BrClO2
C -0.74 -0.73 1.28
C 3.05 0.53 -0.68
O 1.19 -0.38 -2.66
H 3.30 0.73 -1.71
C 2.17 -0.68 -0.53
H -2.91 2.15 -0.11
C -0.91 -0.61 -0.10
H -0.83 -1.76 -1.93
C -2.12 1.20 1.64
C -1.34 0.17 2.15
C 1.03 -0.83 -1.55
O 2.35 -1.53 0.31
C -2.30 1.34 0.27
C -0.21 -1.53 -1.06
H 3.92 0.46 -0.03
Cl -2.87 2.32 2.72
C -1.69 0.44 -0.59
H 0.08 -2.45 -0.56
H -0.12 -1.52 1.67
Br 1.97 2.03 -0.07
H -1.21 0.08 3.22
H -1.83 0.55 -1.66

Rotational constants (GHz): 0.682, 0.312, 0.257

**C#CN(c1nocc1SC)[C@H]1CN[C@H](C#N)C[C@@H]1C(C)C, C15H20N4OS**

41
C15H20N4OS
H -2.04 1.48 -3.16
H 5.58 1.01 1.38
O 0.55 3.68 1.92
H 3.49 -1.30 -1.18
C -1.02 -3.27 0.68
C -0.87 -1.04 -0.50
H 4.33 1.25 0.14
H -2.07 -3.48 0.46
H -0.12 -1.50 -1.16
H 0.18 0.70 -2.40
H 2.18 3.89 3.15
C -3.53 -0.59 -3.19
H -0.77 -3.80 1.60
H -1.48 -0.93 -3.18
C 1.83 -0.04 -0.27
C -1.69 -1.19 1.92
H 0.26 -1.65 1.19
S 3.45 1.11 2.38
H -1.56 -1.75 2.86
H 4.87 2.62 1.15
C -0.60 1.13 -1.76
C 2.08 2.07 1.88
C 2.70 -0.70 -0.78
C 4.67 1.55 1.13
N 0.79 0.65 0.23
H -3.02 -0.76 -0.57
N -4.55 -0.71 -3.72
N -1.94 0.95 -2.30
H -0.41 -3.68 -0.12
C -0.54 0.45 -0.39
C 1.72 3.26 2.41
C -2.23 -0.46 -2.53
C -2.23 -1.19 -1.18
C 0.99 1.78 0.99
H -2.46 -2.24 -1.35
H -1.25 0.94 0.26
N 0.09 2.73 1.00
H -2.74 -1.27 1.64
H -1.47 -0.15 2.13
H -0.41 2.19 -1.64
C -0.77 -1.77 0.85

Rotational constants (GHz): 0.497, 0.168, 0.155

**N=C(CC(F)F)OCCC(=O)O, C6H9F2NO3**

21
C6H9F2NO3
H -0.37 1.40 -2.43
H 3.21 -0.37 0.16
H 1.47 0.52 1.77
O -0.06 0.32 0.49
H 1.93 -0.68 -0.99
O 2.17 -2.95 -0.05
H -2.24 -0.61 -0.61
O 1.56 -2.05 1.90
H -2.46 0.78 -1.69
F -2.60 2.53 0.20
H 2.04 -3.75 0.48
C 1.34 0.52 0.70
C -2.04 0.45 -0.74
C -0.56 0.69 -0.70
C 1.91 -1.91 0.76
N 0.18 1.16 -1.62
F -4.08 0.93 0.30
C -2.75 1.19 0.37
H 1.63 1.48 0.27
C 2.14 -0.59 0.07
H -2.40 0.94 1.36

Rotational constants (GHz): 1.785, 0.400, 0.375